Conformers (calculated, isolated molecules, atoms numbered as in the SMILES, hydrogens last, machine-learned potential, ±0.004 eV):

**C[C@H](CCCO)[C@H]1C[C@@](C)(B(O)O)[C@H]1N**

conformer,shape,ΔE (eV)
1,C1-C2-C3-C4 167°; C2-C3-C4-C5 -176°; C3-C4-C5-O6 65°; C4-C5-O6-H26 -70°; C1-C2-C7-C8 -173°; hydrogen bond O13-H···N15 1.91 Å,0.000
2,C1-C2-C3-C4 63°; C2-C3-C4-C5 176°; C3-C4-C5-O6 180°; C4-C5-O6-H26 -180°; C1-C2-C7-C8 -176°,0.212
3,C1-C2-C3-C4 80°; C2-C3-C4-C5 76°; C3-C4-C5-O6 179°; C4-C5-O6-H26 -179°; C1-C2-C7-C8 85°,0.241
4,C1-C2-C3-C4 170°; C2-C3-C4-C5 -58°; C3-C4-C5-O6 -59°; C4-C5-O6-H26 63°; C1-C2-C7-C8 -173°,0.266
5,C1-C2-C3-C4 -82°; C2-C3-C4-C5 63°; C3-C4-C5-O6 52°; C4-C5-O6-H26 61°; C1-C2-C7-C8 -175°,0.315

**C[C@H](CCCO)[C@@H]1C[C@](C)(B(O)O)[C@H]1N**

conformer,shape,ΔE (eV)
1,C1-C2-C3-C4 65°; C2-C3-C4-C5 177°; C3-C4-C5-O6 180°; C4-C5-O6-H26 -180°; C1-C2-C7-C8 -63°,0.000
2,C1-C2-C3-C4 160°; C2-C3-C4-C5 -178°; C3-C4-C5-O6 64°; C4-C5-O6-H26 -66°; C1-C2-C7-C8 -64°,0.027
3,C1-C2-C3-C4 161°; C2-C3-C4-C5 -179°; C3-C4-C5-O6 179°; C4-C5-O6-H26 57°; C1-C2-C7-C8 -62°,0.136
4,C1-C2-C3-C4 60°; C2-C3-C4-C5 173°; C3-C4-C5-O6 -62°; C4-C5-O6-H26 -179°; C1-C2-C7-C8 -68°,0.148
5,C1-C2-C3-C4 77°; C2-C3-C4-C5 180°; C3-C4-C5-O6 66°; C4-C5-O6-H26 -67°; C1-C2-C7-C8 -180°,0.198

**N#CCC(=O)C(=O)S**

conformer,shape,ΔE (eV)
1,C2-C3-C4-O5 -1°; C3-C4-C6-O7 -1°; C4-C6-S8-H11 0°,0.000
2,C2-C3-C4-O5 -2°; C3-C4-C6-O7 -1°; C4-C6-S8-H11 180°,0.031
3,C2-C3-C4-O5 110°; C3-C4-C6-O7 -8°; C4-C6-S8-H11 1°,0.044
4,C2-C3-C4-O5 -112°; C3-C4-C6-O7 8°; C4-C6-S8-H11 179°,0.064

11
N#CCC(=O)C(=O)S conformer 1, 0.000 eV
N 1.1258 -1.4764 2.8149
C 0.4512 -1.1397 1.9402
C -0.4105 -0.7222 0.8424
C 0.3042 0.2001 -0.1251
O 1.4435 0.5610 -0.0083
C -0.5875 0.6467 -1.3055
O -1.7223 0.2457 -1.3785
S 0.1466 1.7295 -2.4700
H -0.7792 -1.5892 0.2939
H -1.2956 -0.2127 1.2240
H 1.3238 1.7571 -1.8279

11
N#CCC(=O)C(=O)S conformer 2, 0.031 eV
N 1.2106 3.2317 0.8031
C 1.0906 2.1477 0.4238
C 0.9545 0.7837 -0.0684
C -0.3961 0.1835 0.2639
O -1.2629 0.7271 0.8921
C -0.5968 -1.2386 -0.2761
O 0.2635 -1.7919 -0.9124
S -2.1755 -1.8944 0.1494
H 1.7306 0.1453 0.3554
H 1.0972 0.7522 -1.1489
H -1.9157 -3.0462 -0.4819

11
N#CCC(=O)C(=O)S conformer 3, 0.044 eV
N 0.4049 -1.9892 -2.1438
C 0.7781 -1.2920 -1.3014
C 1.2250 -0.4363 -0.2048
C 0.0371 0.0094 0.6357
O -0.1560 -0.3826 1.7551
C -0.8890 1.0320 -0.0572
O -0.5585 1.5052 -1.1150
S -2.3692 1.4473 0.7833
H 1.7233 0.4365 -0.6238
H 1.9045 -0.9881 0.4392
H -2.1003 0.6576 1.8327

11
N#CCC(=O)C(=O)S conformer 4, 0.064 eV
N -2.1763 1.0340 1.6782
C -1.7584 0.2470 0.9427
C -1.2247 -0.7155 -0.0183
C -0.0697 -0.1048 -0.7960
O -0.1159 0.1492 -1.9693
C 1.2084 0.1502 0.0130
O 1.3197 -0.2567 1.1405
S 2.4158 1.0415 -0.9110
H -1.9982 -1.0010 -0.7262
H -0.8696 -1.5903 0.5255
H 3.2688 1.0464 0.1209

**NCC[C@H](C(N)=O)C(=O)O**

conformer,shape,ΔE (eV)
1,H11-N1-C2-C3 -56°; N1-C2-C3-C4 -48°; C2-C3-C4-C5 -56°; C3-C4-C5-N6 86°; C4-C5-N6-H18 -13°; hydrogen bond N6-H···N1 2.15 Å; hydrogen bond O10-H···O7 1.68 Å,0.000
2,H11-N1-C2-C3 -88°; N1-C2-C3-C4 -64°; C2-C3-C4-C5 -126°; C3-C4-C5-N6 -133°; C4-C5-N6-H18 179°; hydrogen bond N6-H···O9 1.88 Å; hydrogen bond O10-H···N1 1.74 Å,0.047
3,H11-N1-C2-C3 82°; N1-C2-C3-C4 67°; C2-C3-C4-C5 -107°; C3-C4-C5-N6 67°; C4-C5-N6-H18 -177°; hydrogen bond N6-H···N1 2.02 Å; hydrogen bond O10-H···O7 1.64 Å,0.057
4,H11-N1-C2-C3 -160°; N1-C2-C3-C4 -54°; C2-C3-C4-C5 -52°; C3-C4-C5-N6 -86°; C4-C5-N6-H18 -15°; hydrogen bond N6-H···O9 2.00 Å,0.088
5,H11-N1-C2-C3 167°; N1-C2-C3-C4 51°; C2-C3-C4-C5 47°; C3-C4-C5-N6 -78°; C4-C5-N6-H18 18°; hydrogen bond N1-H···O9 2.27 Å; hydrogen bond N6-H···N1 2.02 Å,0.149

**Cc1ccc(/C=C/C=C/Cl)cc1**

conformer,shape,ΔE (eV)
1,C4-C5-C6-C7 175°; C6-C7-C8-C9 179°,0.000
2,C4-C5-C6-C7 166°; C6-C7-C8-C9 -35°,0.134

**Cc1ccc(/C=C/C=C\Cl)cc1**

conformer,shape,ΔE (eV)
1,C4-C5-C6-C7 179°; C6-C7-C8-C9 179°,0.000
2,C4-C5-C6-C7 -13°; C6-C7-C8-C9 -17°,0.176